Relaxed molecules, computed positions (bohr). Atoms in the order of the SMILES, hydrogens last

**CC(=O)c1cccc(/C=C/CN)c1**

C1: at (-2.509, 7.423, -4.251)
C2: at (-0.712, 5.993, -2.563)
O3: at (1.218, 6.971, -1.800)
C4: at (-1.359, 3.338, -1.843)
C5: at (-3.557, 2.154, -2.678)
C6: at (-4.067, -0.318, -1.941)
C7: at (-2.402, -1.607, -0.384)
C8: at (-0.173, -0.453, 0.466)
C9: at (1.661, -1.742, 2.101)
C10: at (1.583, -4.154, 2.846)
C11: at (3.530, -5.331, 4.520)
N12: at (4.574, -7.579, 3.295)
C13: at (0.309, 2.023, -0.281)
H14: at (-2.732, 6.453, -6.053)
H15: at (-1.758, 9.303, -4.566)
H16: at (-4.370, 7.554, -3.379)
H17: at (-4.872, 3.140, -3.889)
H18: at (-5.776, -1.238, -2.580)
H19: at (-2.841, -3.520, 0.180)
H20: at (3.228, -0.579, 2.737)
H21: at (0.088, -5.408, 2.220)
H22: at (2.633, -5.951, 6.273)
H23: at (4.944, -3.907, 5.022)
H24: at (5.564, -7.070, 1.740)
H25: at (5.790, -8.474, 4.464)
H26: at (2.004, 2.981, 0.341)

Bonds of each atom but hydrogen, with their lengths:
C1: C2 2.850, H14 2.059, H15 2.049, H16 2.059
C2: C1 2.850, O3 2.294, C4 2.826
O3: C2 2.294
C4: C2 2.826, C5 2.633, C13 2.637
C5: C4 2.633, C6 2.629, H17 2.042
C6: C5 2.629, C7 2.619, H18 2.043
C7: C6 2.619, C8 2.650, H19 2.042
C8: C7 2.650, C9 2.775, C13 2.631
C9: C8 2.775, C10 2.526, H20 2.052
C10: C9 2.526, C11 2.825, H21 2.049
C11: C10 2.825, N12 2.765, H22 2.064, H23 2.069
N12: C11 2.765, H24 1.912, H25 1.910
C13: C4 2.637, C8 2.631, H26 2.044

Angles: C1–C2–O3 121°, C1–C2–C4 119°, O3–C2–C4 121°, C2–C4–C5 122°, C2–C4–C13 118°, C5–C4–C13 119°, C4–C5–C6 120°, C5–C6–C7 120°, C6–C7–C8 121°, C7–C8–C9 123°, C7–C8–C13 118°, C9–C8–C13 119°, C8–C9–C10 127°, C9–C10–C11 123°, C10–C11–N12 110°, C4–C13–C8 121°

C9=C10 E: C8 and C11 on opposite sides

**N#CC[C@@H](C=O)CO**

N1: at (-5.351, -0.819, 2.825)
C2: at (-3.198, -1.072, 2.554)
C3: at (-0.480, -1.306, 2.137)
C4: at (0.513, 0.876, 0.527)
C5: at (3.356, 0.715, 0.288)
O6: at (4.662, -0.681, 1.524)
C7: at (-0.669, 0.971, -2.085)
O8: at (-0.012, -1.319, -3.313)
H9: at (-0.098, -3.088, 1.185)
H10: at (0.492, -1.350, 3.948)
H11: at (0.101, 2.680, 1.454)
H12: at (4.199, 2.015, -1.110)
H13: at (-2.716, 1.178, -1.918)
H14: at (0.069, 2.604, -3.115)
H15: at (-0.873, -1.405, -4.903)

Bonds of each atom but hydrogen, with their lengths:
N1: C2 2.185
C2: N1 2.185, C3 2.760
C3: C2 2.760, C4 2.888, H9 2.056, H10 2.056
C4: C3 2.888, C5 2.858, C7 2.869, H11 2.070
C5: C4 2.858, O6 2.276, H12 2.087
O6: C5 2.276
C7: C4 2.869, O8 2.680, H13 2.064, H14 2.067
O8: C7 2.680, H15 1.810

Angles: N1–C2–C3 178°, C2–C3–C4 111°, C3–C4–C5 110°, C3–C4–C7 113°, C5–C4–C7 110°, C4–C5–O6 124°, C4–C7–O8 107°

C4 [C@@H]: H11, C5, C7 clockwise seen from C3